## Electron affinities of radicals, computed (gas phase, 298.15 K, from a machine-learned potential, ±3 kJ/mol)

radical	anion	electron affinity (kJ/mol)
CC(C)c1cccc(C=CC[NH])c1	CC(C)c1cccc(C=CC[NH-])c1	111.3
CC(C)(C)C=Cc1cccc([NH])c1	CC(C)(C)C=Cc1cccc([NH-])c1	165.3
CC(=O)Oc1cccc(C=C[CH]C#N)c1	CC(=O)Oc1cccc(C=C[CH-]C#N)c1	204.4
CC(=O)Oc1cccc(C=C[CH]C(=O)O)c1	CC(=O)Oc1cccc(C=C[CH-]C(=O)O)c1	206.9
[CH2]C(=O)Nc1cccc(C=Cc2ccncc2)c1	[CH2-]C(=O)Nc1cccc(C=Cc2ccncc2)c1	207.4
CC(C)(C)c1cccc(C=C[O])c1	CC(C)(C)c1cccc(C=C[O-])c1	210.2
[CH2]C(=O)Oc1cccc(C=CCC#N)c1	[CH2-]C(=O)Oc1cccc(C=CCC#N)c1	230.0
[CH2]C(=O)OC=Cc1cccc(C2CC2)c1	[CH2-]C(=O)OC=Cc1cccc(C2CC2)c1	230.7
[CH2]C(=O)Oc1cccc(C=Cc2ccncc2)c1	[CH2-]C(=O)Oc1cccc(C=Cc2ccncc2)c1	232.1
CC(=O)[N]c1cccc(C=Cc2ccncc2)c1	CC(=O)[N-]c1cccc(C=Cc2ccncc2)c1	286.3
[CH2]C(=O)Oc1cccc(C=CCC(=O)O)c1	[CH2-]C(=O)Oc1cccc(C=CCC(=O)O)c1	287.3
CC(=O)Oc1cccc(C=CCC([O])=O)c1	CC(=O)Oc1cccc(C=CCC(=O)[O-])c1	363.3